# Geometry (computed, isolated molecules, Å, at the energy minimum)

## N#Cc1ccc(COC(=O)O)cc1, C9H7NO3

Rotational constants (GHz): 2.051, 0.378, 0.363

20
N#Cc1ccc(COC(=O)O)cc1
C -3.737 -0.243 -1.064
H 2.453 -0.296 -0.682
C 1.838 -0.697 0.119
C -0.549 -1.368 0.476
O 2.299 1.927 0.192
O 2.157 -0.012 1.348
C -1.418 0.435 -1.459
H -0.208 -2.068 1.226
H 2.691 2.758 2.294
H 0.653 0.947 -1.683
O 2.564 1.813 2.428
C 2.332 1.299 1.218
H -1.766 1.133 -2.206
C -2.337 -0.358 -0.771
C -1.903 -1.262 0.201
H 2.111 -1.730 0.316
H -2.624 -1.871 0.725
C -0.065 0.323 -1.171
C 0.378 -0.579 -0.206
N -4.867 -0.151 -1.301

## CC(=O)[C@H](Oc1nc(N)c[nH]1)S(C)(=O)=O, C7H11N3O4S

Rotational constants (GHz): 1.054, 0.346, 0.304

26
CC(=O)[C@H](Oc1nc(N)c[nH]1)S(C)(=O)=O
O 0.637 -2.529 -2.428
H -3.195 3.408 1.445
C -3.188 0.704 1.224
H -1.730 3.579 0.696
H -2.791 -1.420 1.114
C -1.380 -0.111 0.297
H 2.365 -2.388 0.618
C 2.202 1.499 -0.435
H 0.293 0.125 -1.635
C -2.392 1.700 0.740
H -4.136 0.706 1.725
H 2.407 -3.747 -0.552
S 1.509 -1.864 -1.512
N -1.250 1.180 0.157
H 1.439 2.221 -0.728
N -2.505 -0.480 0.921
H 2.881 1.938 0.288
N -2.604 3.077 0.700
H 2.743 1.191 -1.330
O 1.649 -0.056 1.306
C 1.518 0.314 0.164
C 1.815 -2.930 -0.145
C 0.604 -0.484 -0.783
O -0.503 -1.044 -0.118
H 0.864 -3.290 0.233
O 2.749 -1.302 -1.963

## C=C(Cc1nnno1)[C@H]1C[C@@H]([Si](C)(C)C)C[C@@](S)(C(F)F)C1, C14H23F2N3OSSi

Rotational constants (GHz): 0.267, 0.181, 0.140

45
C=C(Cc1nnno1)[C@H]1C[C@@H]([Si](C)(C)C)C[C@@](S)(C(F)F)C1
H 3.116 2.192 -1.798
C 3.439 -0.767 -0.418
N 0.353 0.859 5.001
C 0.053 -0.824 3.668
H 0.970 1.221 0.029
H -3.608 -1.539 1.156
H 3.789 1.135 -3.036
C -2.212 0.301 0.097
H 2.170 1.798 -3.235
N 1.301 -0.482 3.566
C -1.138 -0.254 1.025
O -0.621 -0.067 4.520
C -0.648 -1.902 2.925
Si 2.176 -0.095 -1.618
H -3.172 -2.660 2.551
C 2.873 1.396 -2.503
C -0.446 1.006 -1.561
H -0.793 0.562 1.673
H 0.857 -1.083 0.866
C -1.695 1.440 -0.787
H -0.986 3.706 -0.663
H 2.618 -1.765 -3.389
H 3.640 -0.056 0.385
C 1.727 -1.414 -2.867
H -3.703 2.185 -1.222
H 1.033 -1.036 -3.620
H 3.105 -1.698 0.043
H -0.066 1.854 -2.133
H -0.762 0.248 -2.286
H 0.122 -2.487 2.425
C 0.076 -0.710 0.201
H -1.159 -2.549 3.636
H -0.238 -1.546 -0.436
F -3.152 0.796 -2.542
C -2.808 1.845 -1.742
H 1.264 -2.279 -2.390
C -1.645 -1.355 1.922
H -3.074 0.647 0.673
F -2.394 2.837 -2.575
H -2.557 -0.496 -0.566
H 4.383 -0.972 -0.927
C -2.873 -1.874 1.871
C 0.640 0.427 -0.654
S -1.381 2.872 0.305
N 1.427 0.585 4.432

## CN1CCC(F)CC1, C6H12FN

Rotational constants (GHz): 3.569, 1.600, 1.369

20
CN1CCC(F)CC1
F 1.053 -1.699 1.487
H 2.247 0.565 1.345
H -2.431 1.069 0.636
C 1.482 -1.125 0.282
H -0.198 0.661 1.628
C -1.906 1.387 -0.278
C 1.607 0.369 0.485
H -1.538 -0.923 -1.359
C 0.466 -1.453 -0.789
H 0.351 2.093 0.748
H 0.307 -2.531 -0.821
H 0.872 -1.139 -1.752
C -0.847 -0.731 -0.537
H 2.083 0.795 -0.400
N -0.635 0.708 -0.442
H -1.744 2.462 -0.223
H 2.449 -1.576 0.059
H -1.312 -1.119 0.384
H -2.548 1.176 -1.132
C 0.244 1.011 0.680

## C#CCCN(C=O)CC(F)(F)F, C7H8F3NO

Rotational constants (GHz): 1.233, 0.640, 0.501

20
C#CCCN(C=O)CC(F)(F)F
H 1.540 -1.464 0.169
F -0.418 -3.148 0.499
C 1.501 2.197 -1.653
O -0.365 0.388 2.804
H 2.303 2.255 -2.346
C 0.590 -1.156 -0.264
F -1.358 -2.157 -1.165
H 0.796 -0.629 -1.193
F 0.524 -3.176 -1.442
H -1.932 0.661 0.871
C -0.178 -2.420 -0.593
N -0.115 -0.302 0.653
C -1.098 0.658 0.173
H -1.455 0.324 -0.798
C 0.168 -0.329 1.983
C 0.590 2.157 -0.864
H -0.193 2.381 1.072
H -1.315 2.755 -0.229
H 0.937 -1.069 2.244
C -0.523 2.072 0.080

## NC(=O)c1ccc2c(c1)CCCCN2, C11H14N2O

Rotational constants (GHz): 1.662, 0.393, 0.331

28
NC(=O)c1ccc2c(c1)CCCCN2
C -0.142 -0.497 -0.279
H -2.624 -1.401 3.013
H -1.212 0.572 2.531
C 0.651 -0.004 0.773
C -1.756 -1.498 2.358
H -2.696 -0.489 0.703
H -0.572 -0.466 3.805
C -1.072 -1.663 -0.090
C 1.587 1.001 0.516
H 2.260 2.520 -4.481
H -2.961 -2.223 0.750
C 1.016 1.607 -3.187
H 1.257 -0.152 2.656
H -0.603 -0.277 -2.362
H 2.998 2.121 -2.990
H 2.451 2.333 -0.911
H 2.187 1.382 1.334
C 0.936 1.076 -1.797
H -1.300 -2.470 2.563
C -0.767 -0.410 2.734
C 1.741 1.531 -0.756
H -0.485 -2.526 0.240
H -1.490 -1.915 -1.064
C 0.004 0.074 -1.538
C -2.210 -1.447 0.907
O 0.111 1.465 -3.989
N 0.534 -0.536 2.067
N 2.157 2.293 -3.508